# Calculated reaction energies (isolated molecules, 298.15 K, from a machine-learned potential, ±0.04 eV)

reaction,type,heat of reaction (eV),ΔG (eV)
NC(=O)c1cccc(S(=O)(=O)NCC=O)c1 + methanol (CO) → COC(O)CNS(=O)(=O)c1cccc(C(N)=O)c1,addition of methanol to the carbonyl group,-0.668,-0.071
NC(=O)c1cccc(S(=O)(=O)NCC=O)c1 + nitric acid (O[N+](=O)[O-]) → NC(=O)c1cc([N+](=O)[O-])cc(S(=O)(=O)NCC=O)c1 + water (O),nitration of the aromatic ring with nitric acid,-1.185,-1.119
NC(=O)c1cccc(S(=O)(=O)NCC=O)c1 + water (O) → NC(=O)c1cccc(S(=O)(=O)NCC(O)O)c1,hydration of the carbonyl group,-0.453,0.063
NC(=O)c1cccc(S(=O)(=O)NCC=O)c1 + hydrogen ([H][H]) → NC(=O)c1cccc(S(=O)(=O)NCCO)c1,hydrogenation of the C=O bond,-0.850,-0.469
NC(=O)c1cccc(S(=O)(=O)NCC=O)c1 + methane (C) → formaldehyde (C=O) + CCNS(=O)(=O)c1cccc(C(N)=O)c1,exchange of groups with methane,0.379,0.315
NC(=O)c1cccc(S(=O)(=O)NCC=O)c1 + nitric acid (O[N+](=O)[O-]) → NC(=O)c1ccc([N+](=O)[O-])c(S(=O)(=O)NCC=O)c1 + water (O),nitration of the aromatic ring with nitric acid,-1.051,-0.929
NC(=O)c1cccc(S(=O)(=O)NCC=O)c1 + hydrogen peroxide (OO) → NC(=O)c1cccc(S(=O)(=O)NCC(=O)O)c1 + water (O),oxidation of the C(=O)-H group with hydrogen peroxide,-3.893,-3.785
NC(=O)c1cccc(S(=O)(=O)NCC=O)c1 + chlorine (ClCl) → NC(=O)c1cccc(S(=O)(=O)NC(Cl)C=O)c1 + hydrogen chloride (Cl),chlorination of a saturated carbon,-1.239,-1.197
NC(=O)c1cccc(S(=O)(=O)NCF)c1 + nitric acid (O[N+](=O)[O-]) → NC(=O)c1ccc([N+](=O)[O-])c(S(=O)(=O)NCF)c1 + water (O),nitration of the aromatic ring with nitric acid,-0.976,-0.900
NC(=O)c1cccc(S(=O)(=O)NCF)c1 + nitric acid (O[N+](=O)[O-]) → NC(=O)c1cccc(S(=O)(=O)NCF)c1[N+](=O)[O-] + water (O),nitration of the aromatic ring with nitric acid,-0.887,-0.801
NC(=O)c1cccc(S(=O)(=O)NCF)c1 + water (O) → ammonia (N) + O=C(O)c1cccc(S(=O)(=O)NCF)c1,hydrolysis of the C(=O)-N bond,0.043,0.042
NC(=O)c1cccc(S(=O)(=O)NCF)c1 + chlorine (ClCl) → NC(=O)c1cccc(S(=O)(=O)NC(F)Cl)c1 + hydrogen chloride (Cl),chlorination of a saturated carbon,-1.190,-1.157
NC(=O)c1cccc(S(=O)(=O)NCF)c1 + methane (C) → Cc1cccc(S(=O)(=O)NCF)c1 + formamide (NC=O),exchange of groups with methane,0.345,0.194
NC(=O)c1cccc(S(=O)(=O)NCF)c1 + chlorine (ClCl) → NC(=O)c1ccc(Cl)c(S(=O)(=O)NCF)c1 + hydrogen chloride (Cl),chlorination of the aromatic ring,-1.137,-1.109
NC(=O)c1cccc(S(=O)(=O)NCF)c1 + chlorine (ClCl) → NC(=O)c1cccc(S(=O)(=O)NCF)c1Cl + hydrogen chloride (Cl),chlorination of the aromatic ring,-0.982,-0.952
NC(=O)c1cccc(S(=O)(=O)NCS)c1 + chlorine (ClCl) → NC(=O)c1cccc(S(=O)(=O)NC(S)Cl)c1 + hydrogen chloride (Cl),chlorination of a saturated carbon,-1.204,-1.156
NC(=O)c1cccc(S(=O)(=O)NCS)c1 + chlorine (ClCl) → NC(=O)c1ccc(Cl)c(S(=O)(=O)NCS)c1 + hydrogen chloride (Cl),chlorination of the aromatic ring,-1.156,-1.123
NC(=O)c1cccc(S(=O)(=O)NCS)c1 + methane (C) → Cc1cccc(S(=O)(=O)NCS)c1 + formamide (NC=O),exchange of groups with methane,0.302,0.171
NC(=O)c1cccc(S(=O)(=O)NCS)c1 + chlorine (ClCl) → NC(=O)c1cc(Cl)cc(S(=O)(=O)NCS)c1 + hydrogen chloride (Cl),chlorination of the aromatic ring,-1.209,-1.181
NC(=O)c1cccc(S(=O)(=O)NCS)c1 + water (O) → ammonia (N) + O=C(O)c1cccc(S(=O)(=O)NCS)c1,hydrolysis of the C(=O)-N bond,0.002,0.021
NC(=O)c1cccc(S(=O)(=O)NCS)c1 + nitric acid (O[N+](=O)[O-]) → NC(=O)c1ccc([N+](=O)[O-])c(S(=O)(=O)NCS)c1 + water (O),nitration of the aromatic ring with nitric acid,-1.074,-0.989
NC(=O)c1cccc(S(=O)(=O)NCS)c1 + nitric acid (O[N+](=O)[O-]) → NC(=O)c1cc([N+](=O)[O-])cc(S(=O)(=O)NCS)c1 + water (O),nitration of the aromatic ring with nitric acid,-1.167,-1.100